**Conformers, calculated (isolated molecules, atoms numbered as in the SMILES, hydrogens last, from a machine-learned potential, ±0.1 kcal/mol)**

CP(C)[C@@H]1CN[C@@H]2[C@@H]([C@@H]1Br)[C@H](Br)CC[C@H]2C(=O)O:

conformer  shape                                                                                                                                                                                                                                                                      relative energy (kcal/mol)
1          C1-P2-C4-C5 -83°; C14-C15-C16-O17 113°; C15-C16-O18-H38 179°; P2 on C4 equatorial; C15 on C7 equatorial; C11 on C8 equatorial; Br10 on C9 axial; N6 on C7 equatorial; C9 on C8 equatorial; Br12 on C11 equatorial; C16 on C15 equatorial; hydrogen bond N6-H···O17 2.26 Å  0.00
2          C1-P2-C4-C5 25°; C14-C15-C16-O17 111°; C15-C16-O18-H38 179°; P2 on C4 equatorial; C15 on C7 equatorial; C11 on C8 equatorial; Br10 on C9 axial; N6 on C7 equatorial; C9 on C8 equatorial; Br12 on C11 equatorial; C16 on C15 equatorial; hydrogen bond N6-H···O17 2.26 Å   0.64
3          C1-P2-C4-C5 178°; C14-C15-C16-O17 57°; C15-C16-O18-H38 -179°; P2 on C4 equatorial; C15 on C7 equatorial; C11 on C8 equatorial; Br10 on C9 axial; N6 on C7 equatorial; C9 on C8 equatorial; Br12 on C11 equatorial; C16 on C15 equatorial                                   1.22
4          C1-P2-C4-C5 -74°; C14-C15-C16-O17 60°; C15-C16-O18-H38 -180°; P2 on C4 equatorial; C15 on C7 equatorial; C11 on C8 equatorial; Br10 on C9 axial; N6 on C7 equatorial; C9 on C8 equatorial; Br12 on C11 equatorial; C16 on C15 equatorial                                   1.90
5          C1-P2-C4-C5 161°; C14-C15-C16-O17 -24°; C15-C16-O18-H38 -2°; P2 on C4 equatorial; C15 on C7 equatorial; C11 on C8 equatorial; Br10 on C9 axial; N6 on C7 equatorial; C9 on C8 equatorial; Br12 on C11 equatorial; C16 on C15 equatorial; hydrogen bond O18-H···N6 1.74 Å   2.26

CP(C)[C@@H]1CN[C@@H]2[C@H]([C@H]1Br)[C@@H](Br)CC[C@@H]2C(=O)O:

conformer  shape                                                                                                                                                                                                                                                                   relative energy (kcal/mol)
1          C1-P2-C4-C5 -46°; C14-C15-C16-O17 -107°; C15-C16-O18-H38 -178°; P2 on C4 equatorial; C15 on C7 equatorial; C11 on C8 axial; Br10 on C9 equatorial; N6 on C7 axial; C9 on C8 equatorial; Br12 on C11 equatorial; C16 on C15 equatorial; hydrogen bond N6-H···O17 2.15 Å  0.00
2          C1-P2-C4-C5 -171°; C14-C15-C16-O17 71°; C15-C16-O18-H38 1°; hydrogen bond O18-H···N6 1.70 Å                                                                                                                                                                             0.48
3          C1-P2-C4-C5 -144°; C14-C15-C16-O17 -110°; C15-C16-O18-H38 -178°; hydrogen bond N6-H···O17 2.24 Å                                                                                                                                                                        0.49
4          C1-P2-C4-C5 95°; C14-C15-C16-O17 -111°; C15-C16-O18-H38 -178°; hydrogen bond N6-H···O17 2.25 Å                                                                                                                                                                          1.96

CP(C)[C@@H]1CN[C@@H]2CC[C@H](S(C)(=O)=O)C[C@@H]12:

conformer  shape                                                                                                relative energy (kcal/mol)
1          C1-P2-C4-C5 -52°; C9-C10-S11-C12 170°; N6 on C7 equatorial; S11 on C10 axial; C4 on C16 equatorial   0.00
2          C1-P2-C4-C5 67°; C9-C10-S11-C12 72°; N6 on C7 equatorial; S11 on C10 axial; C4 on C16 equatorial     0.23
3          C1-P2-C4-C5 -48°; C9-C10-S11-C12 66°; N6 on C7 equatorial; S11 on C10 axial; C4 on C16 equatorial    0.82
4          C1-P2-C4-C5 -162°; C9-C10-S11-C12 173°; N6 on C7 equatorial; S11 on C10 axial; C4 on C16 equatorial  1.28
5          C1-P2-C4-C5 67°; C9-C10-S11-C12 -43°; N6 on C7 equatorial; S11 on C10 axial; C4 on C16 equatorial    2.13

CP(C)[C@@H]1CN[C@@H]2CC[C@H](S(C)(=O)=O)C[C@H]12:

conformer  shape                                                                                                relative energy (kcal/mol)
1          C1-P2-C4-C5 -171°; C9-C10-S11-C12 -66°; N6 on C7 axial; S11 on C10 equatorial; C4 on C16 equatorial  0.00
2          C1-P2-C4-C5 -170°; C9-C10-S11-C12 180°; N6 on C7 axial; S11 on C10 equatorial; C4 on C16 equatorial  0.82
3          C1-P2-C4-C5 -66°; C9-C10-S11-C12 173°; N6 on C7 axial; S11 on C10 equatorial; C4 on C16 equatorial   2.52
4          C1-P2-C4-C5 -63°; C9-C10-S11-C12 64°; N6 on C7 axial; S11 on C10 equatorial; C4 on C16 equatorial    2.81
5          C1-P2-C4-C5 41°; C9-C10-S11-C12 -63°; N6 on C7 axial; S11 on C10 equatorial; C4 on C16 equatorial    3.53